## Calculated isomers (gas phase, 298.15 K)

### C8H5FN4OS (±0.7 kcal/mol)

isomer                    enthalpy above the lowest of these (kcal/mol)
O=C(Nc1cnns1)c1ccc(F)nc1  10.4
O=C(Nc1nsnc1F)c1ccncc1    0.0

### C10H11ClO2S (±0.2 kcal/mol)

isomer                              enthalpy above the lowest of these (kcal/mol)
C[S@@](=O)[C@@H](C=O)Cc1ccc(Cl)cc1  0.2
C[S@@](=O)[C@H](C=O)Cc1ccc(Cl)cc1   0.0

### C4H12N2SSi (±0.4 kcal/mol)

isomer              enthalpy above the lowest of these (kcal/mol)
CC(C)NC(=S)N[SiH3]  33.1
C[Si](C)(C)NC(N)=S  0.0

### C5H7NO (±0.17 kcal/mol)

isomer       enthalpy above the lowest of these (kcal/mol)
C#CC/N=C\CO  6.1
C#CC/N=C/CO  0.0